Conformers, calculated (isolated molecules, atoms numbered as in the SMILES, hydrogens last, machine-learned potential, ±0.004 eV)

C#CC[C@@H](CC(=O)CN)[C@](C#N)(CO)O[C@@H]1CCO1:

conformer  shape                                                                                                                     ΔE (eV)
1          C2-C3-C4-C5 150°; C3-C4-C5-C6 59°; C4-C5-C6-O7 -66°; C5-C6-C8-N9 -170°; C6-C8-N9-H28 78°                                  0.000
2          C2-C3-C4-C5 152°; C3-C4-C5-C6 -153°; C4-C5-C6-O7 22°; C5-C6-C8-N9 178°; C6-C8-N9-H28 -64°                                 0.035
3          C2-C3-C4-C5 -59°; C3-C4-C5-C6 -67°; C4-C5-C6-O7 -18°; C5-C6-C8-N9 174°; C6-C8-N9-H28 -63°                                 0.071
4          C2-C3-C4-C5 62°; C3-C4-C5-C6 66°; C4-C5-C6-O7 -51°; C5-C6-C8-N9 59°; C6-C8-N9-H28 -68°; hydrogen bond O14-H···O19 1.97 Å  0.102
5          C2-C3-C4-C5 -41°; C3-C4-C5-C6 -54°; C4-C5-C6-O7 -28°; C5-C6-C8-N9 174°; C6-C8-N9-H28 -60°                                 0.103

C#CC[C@@H](CC(=O)CN)[C@](C#N)(CO)O[C@H]1CCO1:

conformer  shape                                                                                                                         ΔE (eV)
1          C2-C3-C4-C5 62°; C3-C4-C5-C6 -146°; C4-C5-C6-O7 12°; C5-C6-C8-N9 -173°; C6-C8-N9-H28 -54°; hydrogen bond O14-H···O19 1.85 Å   0.000
2          C2-C3-C4-C5 -54°; C3-C4-C5-C6 -70°; C4-C5-C6-O7 -10°; C5-C6-C8-N9 -172°; C6-C8-N9-H28 -23°; hydrogen bond O14-H···O19 1.93 Å  0.051
3          C2-C3-C4-C5 60°; C3-C4-C5-C6 -77°; C4-C5-C6-O7 140°; C5-C6-C8-N9 -176°; C6-C8-N9-H28 -65°; hydrogen bond O14-H···O19 1.93 Å   0.099
4          C2-C3-C4-C5 65°; C3-C4-C5-C6 -163°; C4-C5-C6-O7 60°; C5-C6-C8-N9 170°; C6-C8-N9-H28 143°                                      0.103
5          C2-C3-C4-C5 -48°; C3-C4-C5-C6 -161°; C4-C5-C6-O7 52°; C5-C6-C8-N9 168°; C6-C8-N9-H28 47°                                      0.205

C#CC[C@@H](CC(=O)N[C@@H]1[C@@H](C#C)CO[C@@H]1C)c1nnon1:

conformer  shape                                                                                       ΔE (eV)
1          C2-C3-C4-C5 61°; C3-C4-C5-C6 -177°; C4-C5-C6-O7 74°; C5-C6-N8-C9 170°; C6-N8-C9-C10 -144°   0.000
2          C2-C3-C4-C5 -61°; C3-C4-C5-C6 -169°; C4-C5-C6-O7 40°; C5-C6-N8-C9 172°; C6-N8-C9-C10 -172°  0.003
3          C2-C3-C4-C5 178°; C3-C4-C5-C6 -178°; C4-C5-C6-O7 75°; C5-C6-N8-C9 171°; C6-N8-C9-C10 -148°  0.008
4          C2-C3-C4-C5 60°; C3-C4-C5-C6 70°; C4-C5-C6-O7 -18°; C5-C6-N8-C9 -175°; C6-N8-C9-C10 -140°   0.011
5          C2-C3-C4-C5 61°; C3-C4-C5-C6 -177°; C4-C5-C6-O7 14°; C5-C6-N8-C9 -172°; C6-N8-C9-C10 -143°  0.026

C#CC[C@@H](CC(=O)N[C@@H]1[C@H](C#C)CO[C@H]1C)c1nnon1:

conformer  shape                                                                                       ΔE (eV)
1          C2-C3-C4-C5 63°; C3-C4-C5-C6 -171°; C4-C5-C6-O7 39°; C5-C6-N8-C9 175°; C6-N8-C9-C10 -176°   0.000
2          C2-C3-C4-C5 59°; C3-C4-C5-C6 65°; C4-C5-C6-O7 78°; C5-C6-N8-C9 172°; C6-N8-C9-C10 -173°     0.012
3          C2-C3-C4-C5 -59°; C3-C4-C5-C6 -63°; C4-C5-C6-O7 -34°; C5-C6-N8-C9 175°; C6-N8-C9-C10 -141°  0.021
4          C2-C3-C4-C5 54°; C3-C4-C5-C6 -87°; C4-C5-C6-O7 -45°; C5-C6-N8-C9 179°; C6-N8-C9-C10 174°    0.044
5          C2-C3-C4-C5 -180°; C3-C4-C5-C6 -66°; C4-C5-C6-O7 -22°; C5-C6-N8-C9 169°; C6-N8-C9-C10 -83°  0.080

C#CC[C@@H](CC(=O)N[C@H]1[C@H](C#C)CO[C@H]1C)c1nnon1:

conformer  shape                                                                                                                       ΔE (eV)
1          C2-C3-C4-C5 -60°; C3-C4-C5-C6 -170°; C4-C5-C6-O7 37°; C5-C6-N8-C9 177°; C6-N8-C9-C10 120°                                   0.000
2          C2-C3-C4-C5 58°; C3-C4-C5-C6 58°; C4-C5-C6-O7 47°; C5-C6-N8-C9 177°; C6-N8-C9-C10 137°                                      0.015
3          C2-C3-C4-C5 179°; C3-C4-C5-C6 -174°; C4-C5-C6-O7 70°; C5-C6-N8-C9 177°; C6-N8-C9-C10 90°                                    0.039
4          C2-C3-C4-C5 -62°; C3-C4-C5-C6 -166°; C4-C5-C6-O7 84°; C5-C6-N8-C9 174°; C6-N8-C9-C10 158°; hydrogen bond N8-H···N18 2.27 Å  0.051
5          C2-C3-C4-C5 61°; C3-C4-C5-C6 -178°; C4-C5-C6-O7 15°; C5-C6-N8-C9 -175°; C6-N8-C9-C10 85°                                    0.064

C#CC[C@@](CC)(CN)c1ccc(C)c2c1[C@H](NN)CC2:

conformer  shape                                                                                                                        ΔE (eV)
1          C2-C3-C4-C5 175°; C3-C4-C5-C6 -177°; C3-C4-C7-N8 -65°; C4-C7-N8-H31 -83°; C3-C4-C9-C10 -100°                                 0.000
2          C2-C3-C4-C5 -54°; C3-C4-C5-C6 -60°; C3-C4-C7-N8 74°; C4-C7-N8-H31 -170°; C3-C4-C9-C10 173°; hydrogen bond N18-H···N8 2.18 Å  0.044
3          C2-C3-C4-C5 80°; C3-C4-C5-C6 -66°; C3-C4-C7-N8 -57°; C4-C7-N8-H31 154°; C3-C4-C9-C10 150°                                    0.056
4          C2-C3-C4-C5 61°; C3-C4-C5-C6 49°; C3-C4-C7-N8 -179°; C4-C7-N8-H31 -72°; C3-C4-C9-C10 -23°                                    0.064
5          C2-C3-C4-C5 -178°; C3-C4-C5-C6 -180°; C3-C4-C7-N8 -62°; C4-C7-N8-H31 -84°; C3-C4-C9-C10 86°                                  0.108